Reaction enthalpies from bond strengths (calculated, gas phase, 298.15 K, bond dissociation enthalpies in kJ/mol, machine-learned potential, ±2 kJ/mol)

CN(C)c1cc(Cl)nc(C=O)n1 + N → CN(C)N + O=Cc1nccc(Cl)n1; broken N-C in CN(C)c1cc(Cl)nc(C=O)n1 429.3, N-H in N 448.6; formed N-N in CN(C)N 260.9, C-H in O=Cc1nccc(Cl)n1 451.3; ΔH 877.9 - 712.2 = 165.7 kJ/mol